**Calculated conformers (isolated molecules, atoms numbered as in the SMILES, hydrogens last, machine-learned potential, ±0.1 kcal/mol)**

O=N[C@H](CCCl)[C@H]1CO1:

conformer	shape	ΔE (kcal/mol)
1	O1-N2-C3-C4 -107°; N2-C3-C4-C5 -175°; C3-C4-C5-Cl6 -62°; N2-C3-C7-C8 -146°	0.00
2	O1-N2-C3-C4 -112°; N2-C3-C4-C5 71°; C3-C4-C5-Cl6 66°; N2-C3-C7-C8 -148°	0.05
3	O1-N2-C3-C4 -116°; N2-C3-C4-C5 67°; C3-C4-C5-Cl6 177°; N2-C3-C7-C8 -148°	0.56
4	O1-N2-C3-C4 -96°; N2-C3-C4-C5 72°; C3-C4-C5-Cl6 66°; N2-C3-C7-C8 -9°	0.77
5	O1-N2-C3-C4 -134°; N2-C3-C4-C5 168°; C3-C4-C5-Cl6 -65°; N2-C3-C7-C8 60°	0.83

O=N[C@H](CCCl)[C@@H]1CO1:

conformer	shape	ΔE (kcal/mol)
1	O1-N2-C3-C4 -121°; N2-C3-C4-C5 68°; C3-C4-C5-Cl6 65°; N2-C3-C7-C8 -99°	0.00
2	O1-N2-C3-C4 -114°; N2-C3-C4-C5 177°; C3-C4-C5-Cl6 -66°; N2-C3-C7-C8 -95°	0.20
3	O1-N2-C3-C4 -107°; N2-C3-C4-C5 -179°; C3-C4-C5-Cl6 -179°; N2-C3-C7-C8 -90°	0.25
4	O1-N2-C3-C4 -117°; N2-C3-C4-C5 69°; C3-C4-C5-Cl6 180°; N2-C3-C7-C8 -94°	0.36
5	O1-N2-C3-C4 -101°; N2-C3-C4-C5 74°; C3-C4-C5-Cl6 68°; N2-C3-C7-C8 24°	0.57

O=N[C@H](CCCl)c1ccccc1:

conformer	shape	ΔE (kcal/mol)
1	O1-N2-C3-C4 8°; N2-C3-C4-C5 179°; C3-C4-C5-Cl6 -62°; N2-C3-C7-C8 61°	0.00
2	O1-N2-C3-C4 -124°; N2-C3-C4-C5 66°; C3-C4-C5-Cl6 66°; N2-C3-C7-C8 57°	0.70
3	O1-N2-C3-C4 -115°; N2-C3-C4-C5 -179°; C3-C4-C5-Cl6 -179°; N2-C3-C7-C8 -119°	0.87
4	O1-N2-C3-C4 -119°; N2-C3-C4-C5 68°; C3-C4-C5-Cl6 180°; N2-C3-C7-C8 59°	1.19
5	O1-N2-C3-C4 -102°; N2-C3-C4-C5 -64°; C3-C4-C5-Cl6 180°; N2-C3-C7-C8 30°	2.28

O=N[C@H](CCF)Cc1ccccc1:

conformer	shape	ΔE (kcal/mol)
1	O1-N2-C3-C4 0°; N2-C3-C4-C5 173°; C3-C4-C5-F6 -57°; N2-C3-C7-C8 75°; C3-C7-C8-C9 107°	0.00
2	O1-N2-C3-C4 -119°; N2-C3-C4-C5 72°; C3-C4-C5-F6 64°; N2-C3-C7-C8 -67°; C3-C7-C8-C9 -82°	0.06
3	O1-N2-C3-C4 3°; N2-C3-C4-C5 159°; C3-C4-C5-F6 65°; N2-C3-C7-C8 72°; C3-C7-C8-C9 -81°	0.13
4	O1-N2-C3-C4 -128°; N2-C3-C4-C5 69°; C3-C4-C5-F6 180°; N2-C3-C7-C8 -176°; C3-C7-C8-C9 -102°	0.32
5	O1-N2-C3-C4 -106°; N2-C3-C4-C5 -177°; C3-C4-C5-F6 -56°; N2-C3-C7-C8 -65°; C3-C7-C8-C9 94°	0.63

O=N[C@H](CCF)OC(F)(F)F:

conformer	shape	ΔE (kcal/mol)
1	O1-N2-C3-C4 119°; N2-C3-C4-C5 169°; C3-C4-C5-F6 -63°; N2-C3-O7-C8 -97°; C3-O7-C8-F9 173°	0.00
2	O1-N2-C3-C4 -80°; N2-C3-C4-C5 179°; C3-C4-C5-F6 -61°; N2-C3-O7-C8 -89°; C3-O7-C8-F9 53°	0.43
3	O1-N2-C3-C4 124°; N2-C3-C4-C5 67°; C3-C4-C5-F6 62°; N2-C3-O7-C8 -98°; C3-O7-C8-F9 51°	1.18
4	O1-N2-C3-C4 120°; N2-C3-C4-C5 172°; C3-C4-C5-F6 -179°; N2-C3-O7-C8 -97°; C3-O7-C8-F9 -68°	1.48
5	O1-N2-C3-C4 122°; N2-C3-C4-C5 -67°; C3-C4-C5-F6 -179°; N2-C3-O7-C8 -96°; C3-O7-C8-F9 -68°	1.96

O=N[C@H](CCF)c1cccs1:

conformer	shape	ΔE (kcal/mol)
1	O1-N2-C3-C4 -115°; N2-C3-C4-C5 -180°; C3-C4-C5-F6 -61°; N2-C3-C7-C8 -120°	0.00
2	O1-N2-C3-C4 -132°; N2-C3-C4-C5 67°; C3-C4-C5-F6 63°; N2-C3-C7-C8 -101°	0.49
3	O1-N2-C3-C4 -119°; N2-C3-C4-C5 178°; C3-C4-C5-F6 -179°; N2-C3-C7-C8 -108°	1.02
4	O1-N2-C3-C4 -127°; N2-C3-C4-C5 65°; C3-C4-C5-F6 176°; N2-C3-C7-C8 -99°	1.36
5	O1-N2-C3-C4 -136°; N2-C3-C4-C5 76°; C3-C4-C5-F6 -61°; N2-C3-C7-C8 84°	1.93